Distorted molecules, calculated positions (Å) and forces (kJ/mol/Å, ±0.9). Atoms in the order of the SMILES, hydrogens last

# O=[N+]([O-])/C=C/OP(=O)(O)O

Energy above the relaxed shape: 95.1 kJ/mol

O1: at (-1.672, 2.681, -0.769); force (-12.7, -22.6, 136.3)
N2: at (-1.617, 2.534, 0.481); force (194.7, -195.1, -363.4)
O3: at (-2.067, 3.273, 1.267); force (-157.2, 213.7, 243.4)
C4: at (-0.849, 1.396, 0.984); force (42.2, -36.4, -399.1)
C5: at (-0.222, 0.618, 0.024); force (-107.0, 64.2, 408.7)
O6: at (0.466, -0.453, 0.590); force (46.7, 3.5, -239.4)
P7: at (0.993, -1.504, -0.564); force (140.3, -170.1, 411.7)
O8: at (1.422, -0.962, -1.834); force (-48.5, -3.4, -21.1)
O9: at (-0.211, -2.556, -0.389); force (110.4, -99.3, -403.7)
O10: at (2.209, -2.286, 0.314); force (-356.6, 54.1, -134.1)
H11: at (-0.865, 1.323, 2.024); force (20.1, -38.1, 125.0)
H12: at (-0.279, 0.758, -1.034); force (8.9, 8.3, -32.1)
H13: at (-0.220, -3.097, -1.304); force (-19.9, 144.9, 296.8)
H14: at (3.020, -1.840, 0.188); force (138.7, 76.1, -29.1)

# C=C(CO/C=C/OC(F)(F)F)C(N)=O

Energy above the relaxed shape: 27.5 kJ/mol

C1: at (-3.369, 0.273, -0.251); force (-164.1, 91.3, 55.0)
C2: at (-2.242, -0.312, -0.553); force (224.6, -9.0, -43.6)
C3: at (-0.895, 0.265, -0.100); force (-119.2, 6.5, -73.2)
O4: at (-0.246, -0.664, 0.738); force (24.2, -22.7, 4.8)
C5: at (0.962, -0.262, 1.202); force (-113.4, -132.6, 24.9)
C6: at (1.520, 0.891, 0.960); force (170.8, 120.7, 61.2)
O7: at (2.726, 1.135, 1.691); force (-62.3, 33.7, -113.5)
C8: at (3.785, 1.428, 0.884); force (-45.1, -165.4, 35.2)
F9: at (3.592, 2.445, 0.088); force (-51.7, 51.3, -79.0)
F10: at (4.784, 1.696, 1.643); force (136.1, 51.3, 123.3)
F11: at (4.142, 0.353, 0.151); force (-38.6, 34.8, -27.9)
C12: at (-2.264, -1.502, -1.467); force (-58.4, -80.5, 48.4)
N13: at (-1.125, -2.221, -1.531); force (163.1, 157.7, 153.2)
O14: at (-3.268, -1.878, -2.043); force (-21.8, 42.7, -21.8)
H15: at (-4.299, -0.129, -0.618); force (-5.9, -12.7, -16.5)
H16: at (-3.461, 1.168, 0.362); force (32.0, -25.5, -6.8)
H17: at (-0.267, 0.498, -0.981); force (-13.9, -11.5, 33.0)
H18: at (-1.112, 1.185, 0.448); force (19.9, 2.3, 2.4)
H19: at (1.391, -0.995, 1.864); force (19.2, 2.3, 1.3)
H20: at (1.160, 1.699, 0.355); force (-0.7, 11.0, -6.7)
H21: at (-1.142, -3.079, -1.986); force (-20.9, -137.8, -85.0)
H22: at (-0.391, -2.080, -0.824); force (-73.7, -7.8, -68.7)

# COc1ncccc1C(C)=O

Energy above the relaxed shape: 294.7 kJ/mol

C1: at (-1.557, 1.878, -1.347); force (140.8, 494.6, 786.7)
O2: at (-0.428, 1.387, -0.460); force (-104.7, -61.7, -104.0)
C3: at (-0.393, 0.044, -0.305); force (-350.1, -78.0, -121.9)
N4: at (-1.438, -0.682, -0.798); force (97.6, 237.6, -38.7)
C5: at (-1.430, -1.991, -0.717); force (-218.2, -87.1, -103.2)
C6: at (-0.497, -2.756, -0.072); force (242.8, 470.5, 249.7)
C7: at (0.500, -1.965, 0.739); force (-274.3, -123.8, -376.0)
C8: at (0.512, -0.598, 0.455); force (449.9, 25.8, 337.8)
C9: at (1.763, 0.211, 1.207); force (-437.8, -357.8, -274.7)
C10: at (1.863, 1.554, 0.879); force (103.9, 473.5, 670.8)
O11: at (2.440, -0.421, 1.932); force (166.5, -82.5, 162.1)
H12: at (-1.487, 1.485, -2.212); force (61.0, -237.3, -587.9)
H13: at (-2.526, 1.631, -0.869); force (67.2, 42.9, -26.9)
H14: at (-1.218, 3.063, -1.243); force (-152.7, -294.5, -79.8)
H15: at (-2.374, -2.420, -1.205); force (159.7, 12.3, 72.3)
H16: at (-0.633, -3.739, 0.054); force (-18.2, -337.0, 28.5)
H17: at (1.252, -2.465, 1.311); force (22.1, 15.7, 38.5)
H18: at (2.826, 1.925, 1.382); force (-125.2, -30.2, -39.2)
H19: at (0.976, 2.231, 1.333); force (172.1, -183.1, -45.3)
H20: at (1.887, 1.976, 0.007); force (-2.2, 100.0, -548.3)